## Bonds broken and formed, computed (gas phase, 298.15 K, bond dissociation enthalpies in kJ/mol, ±2 kJ/mol)

CC(C)(C)C(O)C(=O)OCC#N + N -> CC(C)(C)C(N)O + N#CCOC=O
Broken: C-C in CC(C)(C)C(O)C(=O)OCC#N 384.7, N-H in N 448.6
Formed: C-N in CC(C)(C)C(N)O 369.4, C-H in N#CCOC=O 420.7
ΔH = 833.3 - 790.1 = 43.2 kJ/mol